# Conformers (calculated, gas phase, atoms numbered as in the SMILES, hydrogens last, from a machine-learned potential, ±0.1 kcal/mol)

## N#Cc1ccc(C/C(S)=N/O)cc1

conformer: shape, ΔE (kcal/mol)
1: C5-C6-C7-C8 118°; C6-C7-C8-S9 -69°; C7-C8-S9-H18 179°; C8-N10-O11-H19 -178°, 0.00
2: C5-C6-C7-C8 -121°; C6-C7-C8-S9 62°; C7-C8-S9-H18 -4°; C8-N10-O11-H19 180°, 0.53

## N#Cc1ccc(C/C(S)=N\O)cc1

1: C5-C6-C7-C8 -103°; C6-C7-C8-S9 83°; C7-C8-S9-H18 -175°; C8-N10-O11-H19 -176°, 0.00
2: C5-C6-C7-C8 -79°; C6-C7-C8-S9 -84°; C7-C8-S9-H18 175°; C8-N10-O11-H19 176°, 0.01
3: C5-C6-C7-C8 -97°; C6-C7-C8-S9 -94°; C7-C8-S9-H18 175°; C8-N10-O11-H19 177°, 0.09
4: C5-C6-C7-C8 120°; C6-C7-C8-S9 -74°; C7-C8-S9-H18 28°; C8-N10-O11-H19 178°, 0.82

## N#Cc1ccc(C/C=N/O)cc1

1: C5-C6-C7-C8 -58°; C6-C7-C8-N9 114°; C8-N9-O10-H18 -180°, 0.00
2: C5-C6-C7-C8 -90°; C6-C7-C8-N9 0°; C8-N9-O10-H18 -180°, 1.17

## N#Cc1ccc(C/C=N\O)cc1

1: C5-C6-C7-C8 -119°; C6-C7-C8-N9 -99°; C8-N9-O10-H18 -177°, 0.00
2: C5-C6-C7-C8 99°; C6-C7-C8-N9 138°; C8-N9-O10-H18 -178°, 0.50

## NC(=O)/C(CC1CC1)=N/O

1: H11-N1-C2-O3 0°; N1-C2-C4-C5 178°; C2-C4-C5-C6 -96°; C4-C5-C6-C7 150°; C4-N9-O10-H20 179°, 0.00
2: H11-N1-C2-O3 -179°; N1-C2-C4-C5 178°; C2-C4-C5-C6 -78°; C4-C5-C6-C7 -151°; C4-N9-O10-H20 178°, 0.47

## NC(=O)/C(CC1CC1)=N\O

1: H11-N1-C2-O3 8°; N1-C2-C4-C5 -147°; C2-C4-C5-C6 76°; C4-C5-C6-C7 -84°; C4-N9-O10-H20 178°; hydrogen bond N1-H···O10 2.00 Å, 0.00
2: H11-N1-C2-O3 -169°; N1-C2-C4-C5 160°; C2-C4-C5-C6 -66°; C4-C5-C6-C7 -148°; C4-N9-O10-H20 -179°; hydrogen bond N1-H···O10 1.94 Å, 0.03
3: H11-N1-C2-O3 2°; N1-C2-C4-C5 -172°; C2-C4-C5-C6 -175°; C4-C5-C6-C7 155°; C4-N9-O10-H20 179°; hydrogen bond N1-H···O10 1.91 Å, 1.27